**Conformers of CS[C@H]1C[C@H](NN)[C@]1(N)/C(=N/c1nnns1)C(F)(F)F (computed, gas phase, atoms numbered as in the SMILES, hydrogens last, ±0.1 kcal/mol)**

{"conformer": "1", "shape": "C1-S2-C3-C4 -179°; C4-C5-N6-N7 -28°; C5-N6-N7-H29 101°; C5-C8-N9-H31 92°; C5-C8-C10-N11 -107°", "energy_above_the_lowest_kcal_per_mol": 0.00}
{"conformer": "2", "shape": "C1-S2-C3-C4 150°; C4-C5-N6-N7 -55°; C5-N6-N7-H29 -101°; C5-C8-N9-H31 -81°; C5-C8-C10-N11 -125°", "energy_above_the_lowest_kcal_per_mol": 0.71}
{"conformer": "3", "shape": "C1-S2-C3-C4 -177°; C4-C5-N6-N7 72°; C5-N6-N7-H29 -32°; C5-C8-N9-H31 95°; C5-C8-C10-N11 -97°", "energy_above_the_lowest_kcal_per_mol": 0.80}
{"conformer": "4", "shape": "C1-S2-C3-C4 167°; C4-C5-N6-N7 70°; C5-N6-N7-H29 88°; C5-C8-N9-H31 126°; C5-C8-C10-N11 -114°", "energy_above_the_lowest_kcal_per_mol": 1.12}
{"conformer": "5", "shape": "C1-S2-C3-C4 173°; C4-C5-N6-N7 63°; C5-N6-N7-H29 -155°; C5-C8-N9-H31 180°; C5-C8-C10-N11 -89°", "energy_above_the_lowest_kcal_per_mol": 1.68}